# Electron affinities of radicals (calculated, isolated molecules, 298.15 K, machine-learned potential, ±1.9 kJ/mol)

radical,anion,electron affinity (kJ/mol)
[C]#CCOCS,[C-]#CCOCS,331
C#CCOC[S],C#CCOC[S-],228
[C]#CCOCS(C)(=O)=O,[C-]#CCOCS(C)(=O)=O,361
C#CCO[CH]S(C)(=O)=O,C#CCO[CH-]S(C)(=O)=O,198
C#CCOCS([CH2])(=O)=O,C#CCOCS([CH2-])(=O)=O,234
[C]#CCOCSC,[C-]#CCOCSC,316
[C]#CCOC[N+](=O)[O-],[C-]#CCOC[N+](=O)[O-],355